A distorted molecule, calculated positions (Å), displacements from the relaxed shape (Å), forces (eV/Å, ±0.009) and work on the way back, half of force times distance (eV). Atoms in the order of the SMILES, hydrogens last

O[C@H](/C=C/CF)c1cccs1

atom x y z dx dy dz Fx Fy Fz work
O1 -1.18 -1.10 -1.39 -0.02 -0.01 -0.04 -3.06 7.75 1.88 0.05
C2 -0.90 -0.58 -0.04 -0.03 0.04 0.01 1.27 -1.04 -1.22 0.05
C3 -0.99 0.87 -0.08 0.03 0.00 -0.06 0.20 -0.22 3.18 0.09
C4 -1.25 1.60 -1.09 0.06 0.00 0.01 -1.34 1.32 -3.78 0.06
C5 -1.39 3.10 -1.10 0.05 0.01 -0.03 -4.40 -1.73 1.43 0.14
F6 -1.20 3.65 0.13 0.01 0.05 -0.06 0.46 0.25 0.82 0.02
C7 0.51 -1.03 0.40 0.02 0.02 -0.01 -2.23 1.00 -1.22 0.01
C8 0.75 -1.96 1.32 -0.04 0.04 -0.03 0.70 -2.33 2.00 0.09
C9 2.13 -2.22 1.49 -0.06 -0.02 -0.02 2.28 -0.23 0.40 0.07
C10 2.97 -1.47 0.70 0.05 -0.07 0.02 -4.00 0.85 -0.73 0.14
S11 1.90 -0.43 -0.30 -0.03 -0.03 -0.01 1.89 0.07 0.04 0.03
H12 -0.85 -1.89 -1.39 0.02 0.11 0.02 3.09 -7.68 -0.24 0.39
H13 -1.56 -0.95 0.75 0.02 0.10 0.08 -0.29 -0.30 -0.44 0.04
H14 -0.90 1.36 0.89 -0.04 0.01 -0.04 0.29 -0.06 0.07 0.01
H15 -1.49 1.09 -2.05 -0.03 -0.03 0.00 0.43 0.65 0.68 0.02
H16 -0.74 3.49 -1.76 -0.01 -0.06 0.00 2.32 1.66 -2.36 0.06
H17 -2.48 3.40 -1.39 -0.03 0.01 -0.02 1.79 -0.61 0.10 0.03
H18 0.05 -2.56 1.90 0.02 -0.04 -0.01 -0.23 0.55 -0.37 0.01
H19 2.60 -2.91 2.21 -0.02 -0.01 0.00 -0.72 0.26 -0.27 -0.01
H20 3.99 -1.30 0.63 0.00 0.05 0.04 1.56 -0.17 0.04 0.00

Sum of the work: 1.29 eV. Energy above the relaxed shape: 1.25 eV